## Reaction thermochemistry (calculated, gas phase, 298.15 K, from a machine-learned potential, ±3 kJ/mol)

reaction: type | reaction enthalpy (kJ/mol)
C=CC(C=O)CC(C)=O + NO → C=CC(C=NO)CC(C)=O + O: oxime formation | -50
C=CC(C=O)CC(C)=O + Cl → CC(=O)CC(C=O)CCCl: addition of hydrogen chloride to the C=C bond | -60